## Enthalpies of isomers (calculated, gas phase, 298.15 K)

### C6H8N6 (±0.01 eV)

isomer: relative enthalpy (eV)
C(=N/[C@]12CC[C@H]1N2)/c1nn[nH]n1: 0.158
C(=N\[C@]12CC[C@H]1N2)/c1nn[nH]n1: 0.000

### C12H15ClO2 (±0.03 eV)

COC(=O)CC[C@H](Cl)c1ccc(C)cc1: 0.388
COCC[C@H](CC=O)c1ccc(Cl)cc1: 1.647
COc1ccc(CC[C@H](Cl)C(C)=O)cc1: 1.230
O=C(O)CCC[C@H](Cl)Cc1ccccc1: 0.000
CC(C)[C@H](Cc1ccc(Cl)cc1)C(=O)O: 0.035
COc1ccc(C[C@H](CCl)CC=O)cc1: 1.433

### C19H20N2O2 (±0.014 eV)

C=C[C@H]1OC[C@H](C(C)=O)C[C@H]1/C=C\c1ccc2ccnnc2c1: 0.123
C=C[C@H]1OC[C@H](C(C)=O)C[C@@H]1/C=C/c1ccc2ccnnc2c1: 0.000
C=C[C@H]1OC[C@@H](C(C)=O)C[C@H]1/C=C/c1ccc2ccnnc2c1: 0.115
C=C[C@H]1OC[C@@H](C(C)=O)C[C@H]1/C=C\c1ccc2ccnnc2c1: 0.194

### C10H15N3O2S (±0.011 eV)

C#C[C@]12CC[C@H](C=O)S[C@H]1CN[C@@H](NN)O2: 0.079
C#C[C@]12CC[C@H](C=O)S[C@@H]1CN[C@H](NN)O2: 0.193
C#C[C@]12CC[C@@H](C=O)S[C@H]1CN[C@H](NN)O2: 0.318
C#C[C@]12CC[C@H](C=O)S[C@@H]1CN[C@@H](NN)O2: 0.000

### C7H10F2O (±0.009 eV)

CO/C(=C/C(F)F)C1CC1: 0.000
CO/C(=C\C(F)F)C1CC1: 0.081

### C7H10O (±0.008 eV)

CC(=O)/C=C\C1CC1: 0.007
CC(=O)/C=C/C1CC1: 0.000

### C8H8ClF (±0.02 eV)

F[C@H](CCl)c1ccccc1: 0.120
C[C@H](Cl)c1ccc(F)cc1: 0.009
Fc1ccc(CCCl)cc1: 0.063
FC[C@H](Cl)c1ccccc1: 0.178
C[C@H](F)c1ccc(Cl)cc1: 0.000
F[C@H](Cl)Cc1ccccc1: 0.039

### C11H12S2 (±0.01 eV)

C=C[C@H](S)S/C=C\c1ccccc1: 0.033
C=C[C@H](S)S/C=C/c1ccccc1: 0.000